Effects of one substituent (calculated, gas phase, 298.15 K, machine-learned potential, ±0.02 eV):

Bond dissociation enthalpy:

substituent  molecule               product                         bond dissociation enthalpy (eV)
formyl       CC(C)C(C#N)CC=O        CC(C)C(C#N)[CH]C=O + [H]        3.976
phenoxy      CC(C)C(C#N)COc1ccccc1  CC(C)C(C#N)[CH]Oc1ccccc1 + [H]  4.183
phenyl       CC(C)C(C#N)Cc1ccccc1   CC(C)C(C#N)[CH]c1ccccc1 + [H]   3.884
H            CC(C)C(C)C#N           [CH2]C(C#N)C(C)C + [H]          4.442
propargyl    C#CCCC(C#N)C(C)C       C#CC[CH]C(C#N)C(C)C + [H]       4.368

Deprotonation enthalpy:

substituent     molecule           product                deprotonation enthalpy (eV)
carboxy         CC#CCC(=O)O        CC#C[CH-]C(=O)O        15.330
methylsulfonyl  CC#CCS(C)(=O)=O    CC#C[CH-]S(C)(=O)=O    15.359
nitro           CC#CC[N+](=O)[O-]  CC#C[CH-][N+](=O)[O-]  14.892
acetyl          CC#CCC(C)=O        CC#C[CH-]C(C)=O        15.340
carbamoyl       CC#CCC(N)=O        CC#C[CH-]C(N)=O        15.620

Esterification with methanol with CO:

substituent                molecule                          product                                reaction enthalpy (eV)
dimethylamino              CC#CCC(C(=O)O)N(C)C               CC#CCC(C(=O)OC)N(C)C + O               -0.154
2-thienyl                  CC#CCC(C(=O)O)c1cccs1             CC#CCC(C(=O)OC)c1cccs1 + O             -0.236
H                          CC#CCCC(=O)O                      CC#CCCC(=O)OC + O                      -0.210
4-(trifluoromethyl)phenyl  CC#CCC(C(=O)O)c1ccc(C(F)(F)F)cc1  CC#CCC(C(=O)OC)c1ccc(C(F)(F)F)cc1 + O  -0.233
methylthio                 CC#CCC(SC)C(=O)O                  CC#CCC(SC)C(=O)OC + O                  -0.233